# Calculated vibrations (gas phase, harmonic)

## Cl[C@H]1CCC[C@H]2C[C@H](Cl)C[C@@H]3OCN[C@@]23CC1, C13H21Cl2NO

Harmonic vibrations (cm^-1): 44, 82, 85, 136, 150, 164, 182, 214, 227, 255, 280, 304, 313, 340, 371, 376, 418, 427, 438, 460, 487, 548, 564, 601, 645, 662, 723, 733, 750, 792, 841, 860, 871, 893, 901, 921, 936, 959, 967, 989, 1018, 1030, 1047, 1058, 1071, 1092, 1099, 1117, 1129, 1138, 1142, 1167, 1175, 1188, 1199, 1218, 1219, 1250, 1258, 1264, 1275, 1294, 1304, 1311, 1326, 1337, 1346, 1355, 1378, 1380, 1387, 1391, 1399, 1400, 1403, 1406, 1409, 1443, 1462, 1481, 1490, 1493, 1495, 1503, 1508, 1512, 1545, 2957, 3015, 3026, 3033, 3045, 3050, 3055, 3057, 3059, 3066, 3073, 3073, 3082, 3090, 3093, 3106, 3107, 3112, 3118, 3129, 3507
Zero-point energy: 209.7 kcal/mol
Entropy at 298.15 K (vibrations below 60 cm^-1 counted as 60): 510.9 J/(mol K)
Rotational constants (GHz): 0.520, 0.283, 0.250

## Cl[C@H]1CCC[C@H]2C[C@@H](Cl)C[C@H]3OCN[C@@]23CC1, C13H21Cl2NO

Harmonic vibrations (cm^-1): 51, 67, 107, 133, 156, 169, 184, 204, 220, 230, 257, 272, 309, 321, 352, 388, 402, 418, 428, 456, 480, 498, 536, 594, 650, 711, 740, 772, 791, 808, 849, 850, 855, 887, 916, 918, 935, 940, 951, 984, 1028, 1036, 1040, 1066, 1071, 1098, 1105, 1115, 1128, 1139, 1147, 1158, 1170, 1174, 1198, 1215, 1229, 1243, 1250, 1270, 1277, 1290, 1295, 1299, 1321, 1330, 1350, 1360, 1368, 1375, 1384, 1385, 1391, 1393, 1400, 1407, 1412, 1414, 1466, 1482, 1488, 1490, 1495, 1499, 1509, 1516, 1552, 3012, 3030, 3036, 3044, 3045, 3047, 3050, 3050, 3060, 3067, 3068, 3070, 3084, 3086, 3091, 3094, 3100, 3104, 3111, 3112, 3528
Zero-point energy: 209.4 kcal/mol
Entropy at 298.15 K (vibrations below 60 cm^-1 counted as 60): 515.5 J/(mol K)
Rotational constants (GHz): 0.550, 0.238, 0.210

## Cl[C@H]1CCC[C@@H]2CNCC[C@H]21, C9H16ClN

Harmonic vibrations (cm^-1): 99, 125, 172, 219, 258, 308, 335, 365, 377, 423, 438, 478, 543, 557, 619, 701, 795, 825, 855, 868, 881, 911, 940, 955, 993, 1037, 1038, 1064, 1081, 1104, 1123, 1138, 1147, 1183, 1193, 1201, 1213, 1258, 1274, 1286, 1297, 1311, 1329, 1342, 1349, 1360, 1378, 1388, 1396, 1401, 1409, 1431, 1481, 1485, 1488, 1493, 1501, 1505, 1513, 2912, 2927, 2962, 3005, 3020, 3037, 3039, 3044, 3065, 3073, 3084, 3086, 3090, 3095, 3100, 3536
Zero-point energy: 153.4 kcal/mol
Entropy at 298.15 K (vibrations below 60 cm^-1 counted as 60): 401.2 J/(mol K)
Rotational constants (GHz): 1.425, 0.800, 0.607

## Cl[C@H]1CCC[C@@H]2CNCC[C@@H]21, C9H16ClN

Harmonic vibrations (cm^-1): 112, 132, 171, 211, 240, 296, 333, 360, 376, 415, 458, 508, 531, 632, 662, 719, 772, 789, 844, 870, 874, 902, 915, 955, 973, 1012, 1020, 1037, 1067, 1078, 1109, 1131, 1159, 1160, 1175, 1206, 1236, 1249, 1278, 1287, 1304, 1324, 1346, 1349, 1358, 1366, 1382, 1386, 1392, 1396, 1408, 1418, 1481, 1485, 1487, 1493, 1498, 1500, 1509, 3014, 3020, 3022, 3023, 3026, 3032, 3033, 3043, 3067, 3073, 3079, 3088, 3090, 3091, 3097, 3518
Zero-point energy: 153.6 kcal/mol
Entropy at 298.15 K (vibrations below 60 cm^-1 counted as 60): 400.3 J/(mol K)
Rotational constants (GHz): 1.595, 0.697, 0.638

## ClC1CCCCCC1, C7H13Cl

Harmonic vibrations (cm^-1): 104, 138, 232, 250, 285, 313, 360, 404, 468, 522, 725, 764, 790, 848, 868, 888, 956, 974, 1027, 1042, 1046, 1080, 1148, 1161, 1189, 1212, 1236, 1266, 1275, 1314, 1319, 1349, 1368, 1386, 1391, 1398, 1402, 1407, 1489, 1492, 1493, 1498, 1510, 1515, 3023, 3027, 3030, 3035, 3037, 3042, 3063, 3070, 3074, 3080, 3084, 3092, 3101
Zero-point energy: 119.6 kcal/mol
Entropy at 298.15 K (vibrations below 60 cm^-1 counted as 60): 368.3 J/(mol K)
Rotational constants (GHz): 3.081, 1.084, 0.873

## Cl[C@H]1CCCCC[C@@H]1/N=C/c1cccc2c1CCSC2, C17H22ClNS

Harmonic vibrations (cm^-1): 12, 31, 39, 62, 83, 98, 116, 137, 168, 188, 227, 241, 256, 275, 310, 320, 330, 350, 382, 404, 418, 424, 465, 488, 504, 523, 544, 587, 597, 620, 675, 730, 745, 761, 768, 793, 810, 821, 833, 870, 876, 889, 902, 922, 937, 952, 967, 982, 992, 999, 1009, 1035, 1040, 1056, 1083, 1095, 1123, 1138, 1156, 1162, 1164, 1182, 1192, 1203, 1212, 1215, 1248, 1254, 1260, 1278, 1291, 1305, 1308, 1316, 1332, 1336, 1348, 1359, 1368, 1381, 1387, 1395, 1403, 1405, 1424, 1474, 1485, 1486, 1491, 1494, 1496, 1501, 1504, 1507, 1507, 1633, 1642, 1694, 2979, 3016, 3021, 3034, 3036, 3036, 3043, 3050, 3050, 3060, 3067, 3074, 3080, 3084, 3092, 3103, 3115, 3118, 3120, 3175, 3193, 3209
Zero-point energy: 225.2 kcal/mol
Entropy at 298.15 K (vibrations below 60 cm^-1 counted as 60): 582.0 J/(mol K)
Rotational constants (GHz): 0.593, 0.134, 0.115